Vibrations, calculated (isolated molecules, harmonic)

C=C[C@H](C(C)=O)[C@H](C)[C@H]1CCC[C@@H](N)S1, C12H21NOS

Frequencies (harmonic, cm-1): 26, 46, 56, 63, 74, 110, 115, 155, 159, 209, 232, 237, 261, 265, 297, 301, 334, 336, 365, 405, 429, 450, 502, 518, 531, 588, 607, 664, 683, 736, 809, 831, 864, 886, 906, 926, 944, 950, 960, 983, 1011, 1020, 1026, 1042, 1048, 1084, 1101, 1113, 1128, 1159, 1166, 1192, 1209, 1253, 1256, 1260, 1276, 1288, 1294, 1322, 1325, 1329, 1367, 1370, 1372, 1394, 1395, 1402, 1419, 1421, 1460, 1474, 1478, 1486, 1486, 1498, 1503, 1509, 1662, 1687, 1763, 3011, 3018, 3021, 3024, 3033, 3042, 3044, 3047, 3068, 3079, 3081, 3088, 3114, 3117, 3128, 3136, 3148, 3162, 3239, 3494, 3582
Zero-point energy: 198.0 kcal/mol
Entropy at 298.15 K (vibrations below 60 cm^-1 counted as 60): 555.3 J/(mol K)
Rotational constants (GHz): 0.957, 0.303, 0.285

C=C[C@H](C(C)=O)[C@@H](C)[C@H]1CCC[C@H](N)S1, C12H21NOS

Frequencies (harmonic, cm-1): 22, 41, 51, 84, 85, 119, 154, 160, 172, 194, 228, 238, 260, 274, 293, 321, 334, 355, 381, 403, 412, 447, 498, 517, 570, 580, 636, 648, 671, 722, 816, 846, 866, 878, 905, 917, 942, 944, 967, 973, 994, 1027, 1030, 1040, 1054, 1074, 1101, 1120, 1135, 1152, 1174, 1183, 1191, 1208, 1238, 1267, 1279, 1293, 1312, 1317, 1331, 1339, 1362, 1369, 1384, 1388, 1394, 1403, 1413, 1425, 1457, 1471, 1477, 1484, 1486, 1496, 1508, 1523, 1662, 1682, 1770, 3020, 3021, 3027, 3038, 3040, 3048, 3052, 3058, 3066, 3067, 3081, 3094, 3110, 3113, 3139, 3141, 3147, 3162, 3235, 3494, 3582
Zero-point energy: 198.2 kcal/mol
Entropy at 298.15 K (vibrations below 60 cm^-1 counted as 60): 547.4 J/(mol K)
Rotational constants (GHz): 0.912, 0.316, 0.298

C=C[C@H](C(C)=O)N(C)[C@H](NC[C@@H]1O[C@H]1C)OC, C12H22N2O3

Frequencies (harmonic, cm-1): 20, 28, 38, 47, 74, 90, 93, 100, 133, 140, 169, 170, 184, 201, 207, 220, 238, 261, 281, 289, 307, 354, 389, 415, 442, 468, 492, 529, 547, 563, 607, 669, 680, 729, 800, 817, 833, 932, 938, 947, 951, 978, 989, 996, 1020, 1042, 1045, 1062, 1082, 1114, 1130, 1145, 1157, 1162, 1166, 1180, 1186, 1190, 1193, 1219, 1228, 1268, 1274, 1307, 1318, 1330, 1341, 1362, 1380, 1389, 1393, 1410, 1418, 1464, 1465, 1471, 1476, 1479, 1484, 1491, 1495, 1496, 1500, 1521, 1523, 1525, 1527, 1685, 1771, 2977, 3013, 3015, 3037, 3041, 3044, 3048, 3083, 3083, 3086, 3106, 3112, 3115, 3122, 3134, 3136, 3141, 3162, 3165, 3179, 3230, 3544
Zero-point energy: 211.3 kcal/mol
Entropy at 298.15 K (vibrations below 60 cm^-1 counted as 60): 611.3 J/(mol K)
Rotational constants (GHz): 0.797, 0.255, 0.232

C=C[C@H](C(C)=O)N(C)[C@@H](NC[C@H]1O[C@H]1C)OC, C12H22N2O3

Frequencies (harmonic, cm-1): 19, 35, 53, 63, 73, 78, 88, 104, 111, 134, 153, 169, 187, 203, 222, 234, 244, 268, 299, 312, 332, 355, 407, 411, 452, 468, 493, 529, 550, 565, 591, 651, 722, 750, 763, 822, 855, 889, 921, 946, 948, 984, 1001, 1006, 1018, 1027, 1036, 1069, 1077, 1098, 1125, 1142, 1151, 1159, 1167, 1180, 1186, 1196, 1215, 1229, 1242, 1271, 1298, 1305, 1315, 1321, 1331, 1356, 1386, 1391, 1411, 1430, 1435, 1451, 1458, 1470, 1474, 1476, 1478, 1483, 1498, 1501, 1503, 1509, 1519, 1524, 1527, 1687, 1768, 2984, 3008, 3017, 3032, 3046, 3048, 3052, 3087, 3102, 3104, 3113, 3115, 3122, 3126, 3143, 3145, 3145, 3154, 3156, 3165, 3241, 3532
Zero-point energy: 211.6 kcal/mol
Entropy at 298.15 K (vibrations below 60 cm^-1 counted as 60): 610.8 J/(mol K)
Rotational constants (GHz): 0.711, 0.303, 0.269

C=C[C@H](C(C)=O)c1cccc(NC(=O)OB(O)c2cccnn2)c1, C16H16BN3O4

Frequencies (harmonic, cm-1): 12, 27, 44, 49, 55, 67, 69, 77, 86, 93, 106, 137, 165, 170, 216, 238, 255, 264, 285, 317, 344, 364, 369, 407, 413, 429, 437, 453, 526, 552, 568, 580, 598, 637, 639, 658, 663, 698, 703, 722, 771, 779, 782, 807, 818, 830, 832, 850, 904, 912, 924, 941, 967, 979, 991, 1004, 1014, 1018, 1022, 1029, 1049, 1061, 1069, 1091, 1102, 1116, 1159, 1169, 1176, 1190, 1198, 1217, 1229, 1262, 1268, 1286, 1331, 1342, 1355, 1362, 1391, 1400, 1424, 1448, 1461, 1466, 1469, 1483, 1484, 1503, 1544, 1594, 1626, 1642, 1653, 1691, 1757, 1766, 3043, 3073, 3113, 3142, 3161, 3171, 3174, 3186, 3191, 3202, 3204, 3216, 3235, 3250, 3601, 3627
Zero-point energy: 193.1 kcal/mol
Entropy at 298.15 K (vibrations below 60 cm^-1 counted as 60): 660.9 J/(mol K)
Rotational constants (GHz): 0.285, 0.205, 0.132

C=C[C@H](C(N)=O)C(C)(C)OC(=O)c1ccc2c(c1)[C@](N)(O)CSC2, C17H22N2O4S

Frequencies (harmonic, cm-1): 17, 20, 29, 49, 55, 73, 85, 110, 114, 128, 152, 174, 185, 201, 204, 215, 238, 248, 254, 262, 282, 294, 318, 325, 343, 354, 357, 371, 372, 400, 417, 426, 441, 467, 483, 515, 520, 556, 583, 588, 597, 634, 663, 676, 718, 738, 756, 771, 789, 806, 825, 837, 844, 868, 876, 883, 909, 925, 939, 942, 945, 960, 984, 989, 1009, 1025, 1034, 1037, 1072, 1095, 1096, 1120, 1156, 1158, 1170, 1181, 1192, 1212, 1228, 1232, 1260, 1266, 1284, 1288, 1312, 1315, 1319, 1335, 1341, 1355, 1378, 1407, 1418, 1426, 1447, 1460, 1466, 1469, 1488, 1497, 1506, 1522, 1534, 1618, 1628, 1648, 1662, 1688, 1756, 1759, 3031, 3050, 3054, 3054, 3106, 3108, 3120, 3124, 3132, 3139, 3156, 3157, 3174, 3176, 3202, 3220, 3234, 3485, 3582, 3606, 3750, 3810
Zero-point energy: 235.1 kcal/mol
Entropy at 298.15 K (vibrations below 60 cm^-1 counted as 60): 687.2 J/(mol K)
Rotational constants (GHz): 0.565, 0.093, 0.090